Bond lengths and angles, computed (gas phase, atoms numbered as in the SMILES, hydrogens last)

CC(=O)Nc1cccc(/C=C/CC=O)c1:

bond: length (Å)
C1-C2: 1.511
C2=O3: 1.215
C2-N4: 1.371
N4-C5: 1.406
C5:C6: 1.396
C6:C7: 1.388
C7:C8: 1.387
C8:C9: 1.397
C9-C10: 1.469
C10=C11: 1.338
C11-C12: 1.499
C12-C13: 1.511
C13=O14: 1.206
C9:C15: 1.398
C15:C5: 1.394

angle: value (degrees)
C1-C2-O3: 121.9
C1-C2-N4: 114.1
O3-C2-N4: 124.0
C2-N4-C5: 128.8
N4-C5-C6: 117.1
N4-C5-C15: 123.2
C6-C5-C15: 119.7
C5-C6-C7: 120.0
C6-C7-C8: 120.6
C7-C8-C9: 119.8
C8-C9-C10: 122.7
C8-C9-C15: 119.7
C10-C9-C15: 117.6
C9-C10-C11: 126.4

CC(=O)Nc1cccc(/C=C\CCN)c1:

bond: length (Å)
C1-C2: 1.509
C2=O3: 1.217
C2-N4: 1.368
N4-C5: 1.411
C5:C6: 1.394
C6:C7: 1.389
C7:C8: 1.388
C8:C9: 1.398
C9-C10: 1.471
C10=C11: 1.342
C11-C12: 1.497
C12-C13: 1.536
C13-N14: 1.455
C9:C15: 1.397
C15:C5: 1.391

angle: value (degrees)
C1-C2-O3: 121.6
C1-C2-N4: 114.7
O3-C2-N4: 123.7
C2-N4-C5: 126.9
N4-C5-C6: 118.2
N4-C5-C15: 121.5
C6-C5-C15: 120.2
C5-C6-C7: 119.5
C6-C7-C8: 120.4
C7-C8-C9: 120.5
C8-C9-C10: 119.3
C8-C9-C15: 118.9
C10-C9-C15: 121.7
C9-C10-C11: 127.4